# Enthalpies of isomers (computed, gas phase, 298.15 K, from a machine-learned potential, ±0.3 kcal/mol)

## C8H15O2PS

| isomer | enthalpy above the lowest of these (kcal/mol) |
| --- | --- |
| C=CO[C@@H](/C=C\P(C)C)[S@@](C)=O | 0.0 |
| C=CO[C@@H](/C=C\P(C)C)[S@](C)=O | 0.7 |
| C=CO[C@@H](/C=C/P(C)C)[S@](C)=O | 0.8 |
| C=CO[C@@H](/C=C/P(C)C)[S@@](C)=O | 1.1 |

## C8H9F3O3

| isomer | enthalpy above the lowest of these (kcal/mol) |
| --- | --- |
| C=C[C@@H](O/C=C/C(=O)OC)C(F)(F)F | 0.0 |
| C=C[C@@H](O/C=C\C(=O)OC)C(F)(F)F | 3.1 |

## C18H35NO

| isomer | enthalpy above the lowest of these (kcal/mol) |
| --- | --- |
| C[C@@H]1CC[C@@H]([C@H](O)[C@@H]2CCC[C@H](CN)[C@@H]2C(C)(C)C)C1 | 0.0 |
| C[C@@H]1CC[C@@H]([C@@H](O)[C@H]2CCC[C@H](CN)[C@H]2C(C)(C)C)C1 | 0.3 |
| C[C@@H]1CC[C@@H]([C@@H](O)[C@H]2CCC[C@@H](CN)[C@H]2C(C)(C)C)C1 | 2.2 |
| C[C@@H]1CC[C@@H]([C@@H](O)[C@@H]2CCC[C@H](CN)[C@@H]2C(C)(C)C)C1 | 2.4 |

## C15H29N3O

| isomer | enthalpy above the lowest of these (kcal/mol) |
| --- | --- |
| C1CC[C@@H](OCN2CC[C@@H]3CCNC[C@H]3CC2)NC1 | 0.0 |
| C1CC[C@@H](OCN2CC[C@H]3CCNC[C@@H]3CC2)NC1 | 4.7 |
| C1CC[C@@H](OCN2CC[C@@H]3CCNC[C@@H]3CC2)NC1 | 7.6 |